Electron affinities of radicals (calculated, isolated molecules, 298.15 K, machine-learned potential, ±0.5 kcal/mol)

| radical | anion | electron affinity (kcal/mol) |
| --- | --- | --- |
| [NH]C1=CC1C1CC1 | [NH-]C1=CC1C1CC1 | 37.5 |
| C#Cc1sc([O])cc1F | C#Cc1sc([O-])cc1F | 59.5 |
| NCCC(C=O)=N[O] | NCCC(C=O)=N[O-] | 59.6 |
| [O]B(O)C1=CCCC1 | [O-]B(O)C1=CCCC1 | 71.5 |
| C=Cc1ccncc1[O] | C=Cc1ccncc1[O-] | 61.6 |
| CC#CC1C=C(C[O])C1 | CC#CC1C=C(C[O-])C1 | 47.6 |